A distorted molecule: calculated positions (Å), displacements from the relaxed shape (Å), forces (kcal/mol/Å, ±0.2) and work on the way back, half of force times distance (kcal/mol); atoms in the order of the SMILES, hydrogens last

C=C[C@H](S/C=C\OC(F)(F)F)C(=O)OC:

atom,x (Å),y (Å),z (Å),dx (Å),dy (Å),dz (Å),Fx (kcal/mol/Å),Fy (kcal/mol/Å),Fz (kcal/mol/Å),work (kcal/mol)
C1,2.745,-2.475,0.908,-0.006,0.061,0.015,83.9,-42.9,-10.0,1.6
C2,1.497,-2.059,1.038,-0.005,0.022,0.083,25.6,36.2,-105.9,4.1
C3,0.788,-1.213,-0.037,-0.140,-0.050,0.040,126.8,37.5,-68.5,11.2
S4,0.561,0.415,0.754,0.011,-0.009,0.004,-16.6,-11.7,3.2,0.0
C5,-0.023,1.362,-0.591,-0.054,0.002,0.040,49.9,-152.6,1.8,1.5
C6,-0.207,2.580,-0.531,0.109,-0.060,0.011,-68.0,194.4,-22.3,9.7
O7,-0.284,3.327,0.685,0.023,0.073,-0.019,12.1,-212.1,-33.1,7.3
C8,-0.348,4.524,0.650,-0.073,-0.076,-0.041,60.3,193.5,-42.4,8.7
F9,-1.398,5.109,0.090,-0.078,-0.015,0.046,-6.8,-8.1,-32.6,0.4
F10,-0.263,4.996,1.795,0.038,-0.022,-0.145,-19.4,33.9,132.5,10.3
F11,0.865,5.178,0.138,0.043,0.105,0.036,-35.4,-29.6,-34.8,2.9
C12,-0.354,-1.779,-0.849,-0.015,-0.099,-0.125,67.9,-31.9,310.7,18.3
O13,-0.690,-1.487,-1.855,-0.060,-0.025,0.020,-73.6,46.2,-232.0,0.7
O14,-1.031,-2.415,0.181,0.073,-0.050,0.054,-72.0,-5.7,-83.3,4.7
C15,-2.466,-2.742,-0.452,-0.107,0.053,-0.036,171.3,-182.9,47.7,14.9
H16,3.198,-3.306,1.624,0.058,-0.107,-0.027,-25.5,47.7,-31.3,2.9
H17,3.540,-2.198,0.018,0.126,0.062,-0.066,-57.8,-8.7,53.5,5.7
H18,0.796,-2.397,1.644,-0.051,-0.035,-0.125,-54.2,-40.8,80.6,2.9
H19,1.618,-0.964,-0.915,-0.030,0.011,-0.044,-37.9,-14.2,48.9,0.6
H20,0.024,0.885,-1.561,0.058,0.024,0.026,-6.2,0.8,1.2,0.2
H21,-0.580,3.174,-1.408,0.071,-0.062,-0.033,16.1,-13.1,23.5,-0.6
H22,-2.741,-3.281,0.400,0.109,0.054,0.015,-36.0,-13.9,22.5,2.2
H23,-2.950,-1.965,-0.672,-0.002,-0.032,0.047,-82.3,139.9,-45.1,3.2
H24,-2.187,-3.531,-1.233,0.010,-0.091,0.043,-22.1,38.3,15.4,1.5

Sum of the work: 114.9 kcal/mol. Energy above the relaxed shape: 114.7 kcal/mol